**Effects of one substituent (calculated, isolated molecules, 298.15 K, from a machine-learned potential, ±0.03 eV)**

Bond dissociation enthalpy:

substituent	molecule	product	bond dissociation enthalpy (eV)
methoxy	COCCc1cccc(C(=O)OC)c1	COCCc1cc[c]c(C(=O)OC)c1 + [H]	4.934
acetyl	COC(=O)c1cccc(CCC(C)=O)c1	COC(=O)c1[c]ccc(CCC(C)=O)c1 + [H]	4.936
cyclopropyl	COC(=O)c1cccc(CCC2CC2)c1	COC(=O)c1[c]ccc(CCC2CC2)c1 + [H]	4.936
ethynyl	C#CCCc1cccc(C(=O)OC)c1	C#CCCc1cc[c]c(C(=O)OC)c1 + [H]	4.939
tert-butyl	COC(=O)c1cccc(CCC(C)(C)C)c1	COC(=O)c1[c]ccc(CCC(C)(C)C)c1 + [H]	4.939
methyl	CCCc1cccc(C(=O)OC)c1	CCCc1cc[c]c(C(=O)OC)c1 + [H]	4.940
vinyl	C=CCCc1cccc(C(=O)OC)c1	C=CCCc1cc[c]c(C(=O)OC)c1 + [H]	4.940
methylthio	COC(=O)c1cccc(CCSC)c1	COC(=O)c1[c]ccc(CCSC)c1 + [H]	4.940
fluoro	COC(=O)c1cccc(CCF)c1	COC(=O)c1[c]ccc(CCF)c1 + [H]	4.942
acetamido	COC(=O)c1cccc(CCNC(C)=O)c1	COC(=O)c1[c]ccc(CCNC(C)=O)c1 + [H]	4.943
hydroxymethyl	COC(=O)c1cccc(CCCO)c1	COC(=O)c1[c]ccc(CCCO)c1 + [H]	4.943
trifluoromethyl	COC(=O)c1cccc(CCC(F)(F)F)c1	COC(=O)c1[c]ccc(CCC(F)(F)F)c1 + [H]	4.946

substituent	molecule	product	bond dissociation enthalpy (eV)
carboxymethyl	O=CCC(CC(=O)O)CC(=O)O	O=[C]CC(CC(=O)O)CC(=O)O + [H]	3.845
cyclopropyl	O=CCC(CC(=O)O)C1CC1	O=[C]CC(CC(=O)O)C1CC1 + [H]	3.863
2-oxopropyl	CC(=O)CC(CC=O)CC(=O)O	CC(=O)CC(C[C]=O)CC(=O)O + [H]	3.882
H	O=CCCCC(=O)O	O=[C]CCCC(=O)O + [H]	3.883
tert-butyl	CC(C)(C)C(CC=O)CC(=O)O	CC(C)(C)C(C[C]=O)CC(=O)O + [H]	3.897
trifluoromethyl	O=CCC(CC(=O)O)C(F)(F)F	O=[C]CC(CC(=O)O)C(F)(F)F + [H]	3.916

Hydrogenation of the C#C bond to C=C with [H][H]:

substituent	molecule	product	reaction enthalpy (eV)
chloro	ClCC#CCCc1ccccc1	ClCC=CCCc1ccccc1	-1.795
acetoxy	CC(=O)OCC#CCCc1ccccc1	CC(=O)OCC=CCCc1ccccc1	-1.786
hydroxy	OCC#CCCc1ccccc1	OCC=CCCc1ccccc1	-1.778
mercapto	SCC#CCCc1ccccc1	SCC=CCCc1ccccc1	-1.777
carboxy	O=C(O)CC#CCCc1ccccc1	O=C(O)CC=CCCc1ccccc1	-1.754
formyl	O=CCC#CCCc1ccccc1	O=CCC=CCCc1ccccc1	-1.722
acetyl	CC(=O)CC#CCCc1ccccc1	CC(=O)CC=CCCc1ccccc1	-1.693
vinyl	C=CCC#CCCc1ccccc1	C=CCC=CCCc1ccccc1	-1.693
methyl	CCC#CCCc1ccccc1	CCC=CCCc1ccccc1	-1.676
H	CC#CCCc1ccccc1	CC=CCCc1ccccc1	-1.664
cyclopropyl	C(#CCC1CC1)CCc1ccccc1	C(=CCC1CC1)CCc1ccccc1	-1.662
hydroxymethyl	OCCC#CCCc1ccccc1	OCCC=CCCc1ccccc1	-1.604